Isomers (computed, isolated molecules, 298.15 K, from a machine-learned potential, ±0.2 kcal/mol)

C5H9NO2S

isomer: ΔH relative to the lowest isomer listed (kcal/mol)
CS/C=C/C(=O)OCN: 0.0
CS/C=C\C(=O)OCN: 0.2

C11H14O2

C#CC/C=C/C(=O)OCC1CCC1: 0.0
C#CC/C=C\C(=O)OCC1CCC1: 2.1

C6H13O3P

C/C=C/CP(=O)(OC)OC: 0.0
C/C=C\CP(=O)(OC)OC: 0.7